**Effects of one substituent (calculated, gas phase, 298.15 K, from a machine-learned potential, ±0.5 kcal/mol)**

Bond dissociation enthalpy:

substituent: molecule; product; bond dissociation enthalpy (kcal/mol)
cyclopropyl: CN(CC(C)(C)C)C(=O)CC1CC1; [CH2]N(CC(C)(C)C)C(=O)CC1CC1 + [H]; 91.4
aminomethyl: CN(CC(C)(C)C)C(=O)CCN; [CH2]N(CC(C)(C)C)C(=O)CCN + [H]; 91.9
carbamoyl: CN(CC(C)(C)C)C(=O)CC(N)=O; [CH2]N(CC(C)(C)C)C(=O)CC(N)=O + [H]; 92.9
benzyl: CN(CC(C)(C)C)C(=O)CCc1ccccc1; [CH2]N(CC(C)(C)C)C(=O)CCc1ccccc1 + [H]; 92.6
methylthio: CSCC(=O)N(C)CC(C)(C)C; [CH2]N(CC(C)(C)C)C(=O)CSC + [H]; 92.4
4-chlorophenyl: CN(CC(C)(C)C)C(=O)Cc1ccc(Cl)cc1; [CH2]N(CC(C)(C)C)C(=O)Cc1ccc(Cl)cc1 + [H]; 92.2
tert-butyl: CN(CC(C)(C)C)C(=O)CC(C)(C)C; [CH2]N(CC(C)(C)C)C(=O)CC(C)(C)C + [H]; 91.2
fluoromethyl: CN(CC(C)(C)C)C(=O)CCF; [CH2]N(CC(C)(C)C)C(=O)CCF + [H]; 91.8
carboxy: CN(CC(C)(C)C)C(=O)CC(=O)O; [CH2]N(CC(C)(C)C)C(=O)CC(=O)O + [H]; 92.9
acetyl: CC(=O)CC(=O)N(C)CC(C)(C)C; [CH2]N(CC(C)(C)C)C(=O)CC(C)=O + [H]; 92.9
mercapto: CN(CC(C)(C)C)C(=O)CS; [CH2]N(CC(C)(C)C)C(=O)CS + [H]; 92.4
cyano: CN(CC(C)(C)C)C(=O)CC#N; [CH2]N(CC(C)(C)C)C(=O)CC#N + [H]; 92.5
ethyl: CCCC(=O)N(C)CC(C)(C)C; [CH2]N(CC(C)(C)C)C(=O)CCC + [H]; 91.5
vinyl: C=CCC(=O)N(C)CC(C)(C)C; [CH2]N(CC(C)(C)C)C(=O)CC=C + [H]; 91.9
hydroxy: CN(CC(C)(C)C)C(=O)CO; [CH2]N(CC(C)(C)C)C(=O)CO + [H]; 92.4
formyl: CN(CC(C)(C)C)C(=O)CC=O; [CH2]N(CC(C)(C)C)C(=O)CC=O + [H]; 92.7
nitro: CN(CC(C)(C)C)C(=O)C[N+](=O)[O-]; [CH2]N(CC(C)(C)C)C(=O)C[N+](=O)[O-] + [H]; 91.6
phenyl: CN(CC(C)(C)C)C(=O)Cc1ccccc1; [CH2]N(CC(C)(C)C)C(=O)Cc1ccccc1 + [H]; 92.7
acetoxy: CC(=O)OCC(=O)N(C)CC(C)(C)C; [CH2]N(CC(C)(C)C)C(=O)COC(C)=O + [H]; 91.6
ethynyl: C#CCC(=O)N(C)CC(C)(C)C; C#CCC(=O)N([CH2])CC(C)(C)C + [H]; 92.1
methoxycarbonyl: COC(=O)CC(=O)N(C)CC(C)(C)C; [CH2]N(CC(C)(C)C)C(=O)CC(=O)OC + [H]; 91.5
trifluoromethyl: CN(CC(C)(C)C)C(=O)CC(F)(F)F; [CH2]N(CC(C)(C)C)C(=O)CC(F)(F)F + [H]; 92.5
acetamido: CC(=O)NCC(=O)N(C)CC(C)(C)C; [CH2]N(CC(C)(C)C)C(=O)CNC(C)=O + [H]; 92.4
methoxy: COCC(=O)N(C)CC(C)(C)C; [CH2]N(CC(C)(C)C)C(=O)COC + [H]; 92.7
amino: CN(CC(C)(C)C)C(=O)CN; [CH2]N(CC(C)(C)C)C(=O)CN + [H]; 94.0
bromo: CN(CC(C)(C)C)C(=O)CBr; [CH2]N(CC(C)(C)C)C(=O)CBr + [H]; 92.1
hydroxymethyl: CN(CC(C)(C)C)C(=O)CCO; [CH2]N(CC(C)(C)C)C(=O)CCO + [H]; 92.0
dimethylamino: CN(C)CC(=O)N(C)CC(C)(C)C; [CH2]N(CC(C)(C)C)C(=O)CN(C)C + [H]; 92.3
methyl: CCC(=O)N(C)CC(C)(C)C; [CH2]N(CC(C)(C)C)C(=O)CC + [H]; 91.4
H: CC(=O)N(C)CC(C)(C)C; [CH2]N(CC(C)(C)C)C(C)=O + [H]; 91.4
chloro: CN(CC(C)(C)C)C(=O)CCl; [CH2]N(CC(C)(C)C)C(=O)CCl + [H]; 93.8
isopropyl: CC(C)CC(=O)N(C)CC(C)(C)C; [CH2]N(CC(C)(C)C)C(=O)CC(C)C + [H]; 92.2
fluoro: CN(CC(C)(C)C)C(=O)CF; [CH2]N(CC(C)(C)C)C(=O)CF + [H]; 92.3
methylsulfonyl: CN(CC(C)(C)C)C(=O)CS(C)(=O)=O; [CH2]N(CC(C)(C)C)C(=O)CS(C)(=O)=O + [H]; 94.5

substituent: molecule; product; bond dissociation enthalpy (kcal/mol)
aminomethyl: NCCCCC[N+](=O)[O-]; [CH2]CCN + [CH2]C[N+](=O)[O-]; 90.8
mercapto: O=[N+]([O-])CCCCS; [CH2]C[N+](=O)[O-] + [CH2]CS; 90.3
methylsulfonyl: CS(=O)(=O)CCCC[N+](=O)[O-]; [CH2]CS(C)(=O)=O + [CH2]C[N+](=O)[O-]; 91.4
trifluoromethyl: O=[N+]([O-])CCCCC(F)(F)F; [CH2]C[N+](=O)[O-] + [CH2]CC(F)(F)F; 91.0
benzyl: O=[N+]([O-])CCCCCc1ccccc1; [CH2]C[N+](=O)[O-] + [CH2]CCc1ccccc1; 91.3
phenyl: O=[N+]([O-])CCCCc1ccccc1; [CH2]C[N+](=O)[O-] + [CH2]Cc1ccccc1; 91.8
isopropyl: CC(C)CCCC[N+](=O)[O-]; [CH2]CC(C)C + [CH2]C[N+](=O)[O-]; 90.9
hydroxy: O=[N+]([O-])CCCCO; [CH2]C[N+](=O)[O-] + [CH2]CO; 92.0
ethynyl: C#CCCCC[N+](=O)[O-]; C#CC[CH2] + [CH2]C[N+](=O)[O-]; 92.3
chloro: O=[N+]([O-])CCCCCl; [CH2]C[N+](=O)[O-] + [CH2]CCl; 91.1
cyclopropyl: O=[N+]([O-])CCCCC1CC1; [CH2]C[N+](=O)[O-] + [CH2]CC1CC1; 91.0
formyl: O=CCCCC[N+](=O)[O-]; [CH2]CC=O + [CH2]C[N+](=O)[O-]; 91.1
bromo: O=[N+]([O-])CCCCBr; [CH2]C[N+](=O)[O-] + [CH2]CBr; 89.3
carbamoyl: NC(=O)CCCC[N+](=O)[O-]; [CH2]CC(N)=O + [CH2]C[N+](=O)[O-]; 91.7
vinyl: C=CCCCC[N+](=O)[O-]; [CH2]CC=C + [CH2]C[N+](=O)[O-]; 91.5
amino: NCCCC[N+](=O)[O-]; [CH2]CN + [CH2]C[N+](=O)[O-]; 91.9
ethyl: CCCCCC[N+](=O)[O-]; [CH2]CCC + [CH2]C[N+](=O)[O-]; 90.9
acetamido: CC(=O)NCCCC[N+](=O)[O-]; [CH2]CNC(C)=O + [CH2]C[N+](=O)[O-]; 92.7
hydroxymethyl: O=[N+]([O-])CCCCCO; [CH2]C[N+](=O)[O-] + [CH2]CCO; 91.1
methyl: CCCCC[N+](=O)[O-]; [CH2]CC + [CH2]C[N+](=O)[O-]; 90.9
acetyl: CC(=O)CCCC[N+](=O)[O-]; [CH2]CC(C)=O + [CH2]C[N+](=O)[O-]; 91.6
methoxy: COCCCC[N+](=O)[O-]; [CH2]COC + [CH2]C[N+](=O)[O-]; 92.4
nitro: O=[N+]([O-])CCCC[N+](=O)[O-]; [CH2]C[N+](=O)[O-] + [CH2]C[N+](=O)[O-]; 92.6
tert-butyl: CC(C)(C)CCCC[N+](=O)[O-]; [CH2]CC(C)(C)C + [CH2]C[N+](=O)[O-]; 90.5
H: CCCC[N+](=O)[O-]; [CH2]C + [CH2]C[N+](=O)[O-]; 90.5
acetoxy: CC(=O)OCCCC[N+](=O)[O-]; [CH2]COC(C)=O + [CH2]C[N+](=O)[O-]; 92.8
methoxycarbonyl: COC(=O)CCCC[N+](=O)[O-]; [CH2]CC(=O)OC + [CH2]C[N+](=O)[O-]; 91.7
methylthio: CSCCCC[N+](=O)[O-]; [CH2]CSC + [CH2]C[N+](=O)[O-]; 90.5
cyano: N#CCCCC[N+](=O)[O-]; [CH2]CC#N + [CH2]C[N+](=O)[O-]; 92.3
dimethylamino: CN(C)CCCC[N+](=O)[O-]; [CH2]CN(C)C + [CH2]C[N+](=O)[O-]; 91.8
carboxy: O=C(O)CCCC[N+](=O)[O-]; [CH2]CC(=O)O + [CH2]C[N+](=O)[O-]; 91.5
fluoro: O=[N+]([O-])CCCCF; [CH2]C[N+](=O)[O-] + [CH2]CF; 91.9

Deprotonation enthalpy:

substituent: molecule; product; deprotonation enthalpy (kcal/mol)
chloro: N#CC(O)CC(=O)CCl; N#CC(O)CC(=O)[CH-]Cl; 336.0
methoxy: COCC(=O)CC(O)C#N; CO[CH-]C(=O)CC(O)C#N; 343.1
H: CC(=O)CC(O)C#N; [CH2-]C(=O)CC(O)C#N; 344.2
propargyl: C#CCCC(=O)CC(O)C#N; C#CC[CH-]C(=O)CC(O)C#N; 340.5
bromo: N#CC(O)CC(=O)CBr; N#CC(O)CC(=O)[CH-]Br; 335.6
methylthio: CSCC(=O)CC(O)C#N; CS[CH-]C(=O)CC(O)C#N; 335.6
4-methoxyphenyl: COc1ccc(CC(=O)CC(O)C#N)cc1; COc1ccc([CH-]C(=O)CC(O)C#N)cc1; 334.3